Electron affinities of radicals (computed, isolated molecules, 298.15 K, from a machine-learned potential, ±0.03 eV):

radical,anion,electron affinity (eV)
COC(=O)c1ccc(C[N]c2nc(C)[nH]c2C(F)F)c([N+](=O)[O-])c1,COC(=O)c1ccc(C[N-]c2nc(C)[nH]c2C(F)F)c([N+](=O)[O-])c1,2.112
COC(=O)c1ccc(CNC2=C(C(F)F)[N]C(C)=N2)c([N+](=O)[O-])c1,COC(=O)c1ccc(CNc2nc(C)[n-]c2C(F)F)c([N+](=O)[O-])c1,2.463
[C]#CCSCF,[C-]#CCSCF,3.409